# Computed deprotonation enthalpies (isolated molecules, 298.15 K, machine-learned potential, ±0.03 eV)

## Nc1ccc(C(CO)CO)cc1

ion formed              atom  deprotonation enthalpy (eV)
Nc1ccc(C(C[O-])CO)cc1   O     15.488
[NH-]c1ccc(C(CO)CO)cc1  N     15.504

## COC(=O)CC=Cc1cccc(C(N)=O)c1

ion formed                       atom  deprotonation enthalpy (eV)
COC(=O)[CH-]C=Cc1cccc(C(N)=O)c1  C     14.890
COC(=O)CC=Cc1cccc(C([NH-])=O)c1  N     15.353